Heats of reaction (calculated, isolated molecules, 298.15 K, machine-learned potential, ±3 kJ/mol)

reaction	type	reaction enthalpy (kJ/mol)	ΔG (kJ/mol)
O=C(O)c1ncsn1 + ClCl → O=C(O)c1nsc(Cl)n1 + Cl	chlorination of the aromatic ring	-107	-106
O=C(O)c1ncsn1 + O[N+](=O)[O-] → O=C(O)c1nsc([N+](=O)[O-])n1 + O	nitration of the aromatic ring with nitric acid	-79	-75
O=C(O)c1ncsn1 → c1ncsn1 + O=C=O	loss of carbon dioxide	-43	-88
O=C(O)c1ncsn1 + CO → COC(=O)c1ncsn1 + O	esterification with methanol	-20	-16
O=C(O)c1nn[nH]n1 → c1nn[nH]n1 + O=C=O	loss of carbon dioxide	-46	-91
O=C(O)c1nn[nH]n1 + CN → CNC(=O)c1nn[nH]n1 + O	condensation of the acid with methylamine	-49	-48
O=C(O)c1nn[nH]n1 + CO → COC(=O)c1nn[nH]n1 + O	esterification with methanol	-23	-19
O=C(O)c1nnc(O)s1 → Oc1nncs1 + O=C=O	loss of carbon dioxide	-27	-72
O=C(O)c1nnc(O)s1 + CO → COC(=O)c1nnc(O)s1 + O	esterification with methanol	-16	-13
O=C(O)c1nnc(O)s1 + C → Cc1nnc(O)s1 + O=CO	exchange of groups with methane	18	8
O=C(O)c1nnc(O)s1 + CN → CNC(=O)c1nnc(O)s1 + O	condensation of the acid with methylamine	-48	-47
O=C(O)c1nnc[nH]1 + CN → CNC(=O)c1nnc[nH]1 + O	condensation of the acid with methylamine	-50	-48
O=C(O)c1nnc[nH]1 → c1nnc[nH]1 + O=C=O	loss of carbon dioxide	-18	-62
O=C(O)c1nnc[nH]1 + C → Cc1nnc[nH]1 + O=CO	exchange of groups with methane	27	16
O=C(O)c1nnc[nH]1 + ClCl → O=C(O)c1nnc(Cl)[nH]1 + Cl	chlorination of the aromatic ring	-104	-103
O=C(O)c1nnco1 + ClCl → O=C(O)c1nnc(Cl)o1 + Cl	chlorination of the aromatic ring	-99	-97
O=C(O)c1nnco1 → c1nnco1 + O=C=O	loss of carbon dioxide	-45	-88
O=C(O)c1nnco1 + CN → CNC(=O)c1nnco1 + O	condensation of the acid with methylamine	-52	-51
O=C(O)c1nnco1 + C → Cc1nnco1 + O=CO	exchange of groups with methane	-7	-17
O=C(O)c1nncs1 + O[N+](=O)[O-] → O=C(O)c1nnc([N+](=O)[O-])s1 + O	nitration of the aromatic ring with nitric acid	-74	-69
O=C(O)c1nncs1 + CO → COC(=O)c1nncs1 + O	esterification with methanol	-16	-12
O=C(O)c1nncs1 + CN → CNC(=O)c1nncs1 + O	condensation of the acid with methylamine	-50	-49
O=C(O)c1nncs1 + ClCl → O=C(O)c1nnc(Cl)s1 + Cl	chlorination of the aromatic ring	-104	-102
O=C(O)c1nnno1 + C → Cc1nnno1 + O=CO	exchange of groups with methane	-24	-33
O=C(O)c1nnno1 + CO → COC(=O)c1nnno1 + O	esterification with methanol	-26	-21
O=C(O)c1nnno1 + CN → CNC(=O)c1nnno1 + O	condensation of the acid with methylamine	-58	-56
O=C(O)c1nnno1 → c1nnno1 + O=C=O	loss of carbon dioxide	-59	-103
O=C(O)c1nnsn1 + CN → CNC(=O)c1nnsn1 + O	condensation of the acid with methylamine	-52	-51
O=C(O)c1nnsn1 → c1nnsn1 + O=C=O	loss of carbon dioxide	-50	-95
O=C(O)c1nnsn1 + CO → COC(=O)c1nnsn1 + O	esterification with methanol	-24	-20
O=C(O)n1ccc(F)c1 + O[N+](=O)[O-] → O=C(O)n1cc(F)cc1[N+](=O)[O-] + O	nitration of the aromatic ring with nitric acid	-84	-76
O=C(O)n1ccc(F)c1 + CO → COC(=O)n1ccc(F)c1 + O	esterification with methanol	-22	-17
O=C(O)n1ccc(F)c1 + ClCl → O=C(O)n1cc(F)c(Cl)c1 + Cl	chlorination of the aromatic ring	-104	-102
O=C(O)n1ccc(F)c1 + ClCl → O=C(O)n1cc(F)cc1Cl + Cl	chlorination of the aromatic ring	-89	-88
O=C(O)n1cccn1 + O[N+](=O)[O-] → O=C(O)n1ccc([N+](=O)[O-])n1 + O	nitration of the aromatic ring with nitric acid	-98	-93
O=C(O)n1cccn1 + CN → CNC(=O)n1cccn1 + O	condensation of the acid with methylamine	-43	-43
O=C(O)n1cccn1 + CO → COC(=O)n1cccn1 + O	esterification with methanol	-6	-3
O=C(O)n1cccn1 + O[N+](=O)[O-] → O=C(O)n1cc([N+](=O)[O-])cn1 + O	nitration of the aromatic ring with nitric acid	-102	-97
O=C(O)n1ccnn1 + ClCl → O=C(O)n1nncc1Cl + Cl	chlorination of the aromatic ring	-88	-86
O=C(O)n1ccnn1 + CN → CNC(=O)n1ccnn1 + O	condensation of the acid with methylamine	-50	-49
O=C(O)n1ccnn1 + ClCl → O=C(O)n1cc(Cl)nn1 + Cl	chlorination of the aromatic ring	-104	-102
O=C(O)n1ccnn1 + CO → COC(=O)n1ccnn1 + O	esterification with methanol	-12	-9
O=C(O)n1cnc(O)n1 + CN → CNC(=O)n1cnc(O)n1 + O	condensation of the acid with methylamine	-49	-48
O=C(O)n1cnc(O)n1 + ClCl → O=C(O)n1nc(O)nc1Cl + Cl	chlorination of the aromatic ring	-96	-94
O=C(O)n1cnc(O)n1 + O[N+](=O)[O-] → O=C(O)n1nc(O)nc1[N+](=O)[O-] + O	nitration of the aromatic ring with nitric acid	-53	-49
O=C(O)n1cnc(O)n1 + CO → COC(=O)n1cnc(O)n1 + O	esterification with methanol	-10	-7